Calculated positions (Å), relaxed positions (Å), forces (eV/Å, ±0.009) and work on the way back, half of force times distance (eV), distorted molecules. Atoms in the order of the SMILES, hydrogens last

## O=S(=O)(O)OCCC(F)(F)F

Positions:
O1 0.32 2.66 0.43
S2 -0.02 2.06 -0.59
O3 -0.56 2.76 -1.73
O4 1.24 1.36 -1.20
O5 -0.88 0.83 -0.47
C6 -0.94 0.18 0.82
C7 0.34 -0.83 0.84
C8 0.15 -1.88 -0.16
F9 1.25 -2.76 0.17
F10 -1.00 -2.61 0.05
F11 0.22 -1.41 -1.28
H12 1.05 0.96 -2.02
H13 -1.73 -0.38 0.76
H14 -0.75 0.84 1.64
H15 1.19 -0.33 0.76
H16 0.27 -1.25 1.94

Relaxed positions:
O1 0.35 2.63 0.54
S2 -0.02 2.05 -0.69
O3 -0.57 2.77 -1.77
O4 1.28 1.31 -1.19
O5 -1.01 0.85 -0.44
C6 -0.93 0.14 0.82
C7 0.26 -0.80 0.91
C8 0.21 -1.94 -0.07
F9 1.20 -2.80 0.16
F10 -0.94 -2.62 0.03
F11 0.31 -1.54 -1.34
H12 1.14 1.00 -2.10
H13 -1.86 -0.40 0.86
H14 -0.88 0.87 1.62
H15 1.20 -0.27 0.77
H16 0.26 -1.24 1.90

Forces:
O1 6.42 10.88 21.06
S2 -6.01 -8.38 -25.16
O3 -0.07 -0.48 1.68
O4 2.06 0.27 2.00
O5 -2.28 -0.59 1.70
C6 7.40 0.76 -1.03
C7 -6.40 -0.80 4.80
C8 1.24 -3.00 6.90
F9 -1.76 0.51 -1.72
F10 1.36 0.71 -0.78
F11 0.24 0.43 -5.68
H12 -0.51 -0.47 -1.41
H13 -4.86 -2.69 0.43
H14 -0.80 0.46 0.26
H15 3.59 1.95 -0.69
H16 0.38 0.44 -2.36

Work:
O1 1.09
S2 1.30
O3 -0.04
O4 0.04
O5 0.17
C6 0.02
C7 0.41
C8 0.44
F9 0.04
F10 0.05
F11 0.15
H12 0.02
H13 0.36
H14 0.06
H15 0.07
H16 0.05

Sum of the work: 4.25 eV. Energy above the relaxed shape: 3.95 eV

## C=CC/C=C/C=C/C#N

Positions:
C1 -0.34 0.21 3.26
C2 0.23 -0.61 2.22
C3 1.46 -0.23 1.49
C4 1.24 -0.10 0.04
C5 -0.07 0.05 -0.54
C6 -0.23 0.11 -2.05
C7 -1.42 0.36 -2.66
C8 -1.58 0.44 -3.88
N9 -1.71 0.72 -5.13
H10 0.06 1.05 3.41
H11 -1.20 -0.04 3.84
H12 -0.15 -1.47 2.01
H13 1.81 0.70 1.99
H14 2.20 -1.07 1.54
H15 2.00 -0.14 -0.65
H16 -0.93 -0.08 0.07
H17 0.73 0.34 -2.51
H18 -2.33 0.23 -2.06

Relaxed positions:
C1 -0.33 0.12 3.21
C2 0.20 -0.63 2.25
C3 1.42 -0.26 1.47
C4 1.18 -0.06 0.00
C5 -0.02 -0.01 -0.58
C6 -0.18 0.20 -2.01
C7 -1.38 0.25 -2.62
C8 -1.50 0.46 -4.02
N9 -1.62 0.63 -5.16
H10 0.10 1.08 3.48
H11 -1.21 -0.19 3.75
H12 -0.26 -1.58 2.01
H13 1.86 0.65 1.88
H14 2.18 -1.04 1.59
H15 2.06 0.05 -0.62
H16 -0.92 -0.11 0.01
H17 0.72 0.31 -2.60
H18 -2.30 0.14 -2.06

Forces:
C1 -1.11 -8.88 -4.77
C2 0.25 7.15 4.95
C3 0.65 -0.19 0.38
C4 -5.82 1.10 -1.05
C5 3.38 -1.17 -1.10
C6 0.73 1.47 3.18
C7 1.13 -2.27 10.91
C8 -2.00 3.54 -19.64
N9 0.75 -2.11 8.40
H10 3.37 6.97 1.41
H11 -0.29 -0.40 -0.04
H12 -2.63 -5.44 -1.24
H13 0.43 -0.63 -0.67
H14 -0.23 0.83 0.64
H15 1.96 0.05 -1.14
H16 -0.51 0.29 0.31
H17 -0.30 -0.52 -0.62
H18 0.26 0.22 0.08

Work:
C1 0.51
C2 0.00
C3 -0.01
C4 0.22
C5 0.14
C6 0.15
C7 0.37
C8 1.33
N9 0.00
H10 0.22
H11 0.03
H12 0.44
H13 0.06
H14 0.03
H15 0.05
H16 -0.02
H17 0.04
H18 -0.01

Sum of the work: 3.56 eV. Energy above the relaxed shape: 3.52 eV